**Bonds broken and formed, computed (gas phase, 298.15 K, bond dissociation enthalpies in kcal/mol, ±0.5 kcal/mol)**

OCCc1ncn[nH]1 + chlorine, ClCl -> Clc1ncn[nH]1 + OCCCl; broken C-C in OCCc1ncn[nH]1 114.6, Cl-Cl in chlorine, ClCl 57.8; formed C-Cl in Clc1ncn[nH]1 99.4, C-Cl in OCCCl 86.0; ΔH 172.4 - 185.4 = -13.0 kcal/mol